Computed electron affinities of radicals (isolated molecules, 298.15 K, ±0.4 kcal/mol):

radical              anion                 electron affinity (kcal/mol)
[N-]=[N+]=CB([O])O   [N-]=[N+]=CB([O-])O   78.0
[N-]=[N+]=CC([O])=O  [N-]=[N+]=CC(=O)[O-]  86.1